## Reaction energies (calculated, gas phase, 298.15 K, ±3 kJ/mol)

reaction	type	heat of reaction (kJ/mol)
C1=CC2C(=C1)C=CC2c1cccs1 + BrBr (bromine) → BrC1C=C2C=CC(c3cccs3)C2C1Br	addition of bromine to the C=C bond	-125.3
C1=CC2C(=C1)C=CC2c1cccs1 + O[N+](=O)[O-] (nitric acid) → O=[N+]([O-])c1csc(C2C=CC3=CC=CC32)c1 + O (water)	nitration of the aromatic ring with nitric acid	-124.3
C1=CC2C(=C1)C=CC2c1cccs1 + Br (hydrogen bromide) → BrC1CC2=CC=CC2C1c1cccs1	addition of hydrogen bromide to the C=C bond	-64.9